Reaction enthalpies from bond strengths (computed, gas phase, 298.15 K, bond dissociation enthalpies in kJ/mol, from a machine-learned potential, ±2 kJ/mol):

NC(=O)N(C(=O)O)c1ccco1 + N (ammonia) → NC(N)=O (urea) + O=C(O)Nc1ccco1
Broken: C-N in NC(=O)N(C(=O)O)c1ccco1 310.5, N-H in N (ammonia) 448.6
Formed: C-N in NC(N)=O (urea) 405.5, N-H in O=C(O)Nc1ccco1 359.7
ΔH = 759.1 - 765.2 = -6.1 kJ/mol

O=C(O)CNC(=O)O + S (hydrogen sulfide) → O=C(O)NS + CC(=O)O (acetic acid)
Broken: N-C in O=C(O)CNC(=O)O 387.5, S-H in S (hydrogen sulfide) 380.5
Formed: N-S in O=C(O)NS 301.9, C-H in CC(=O)O (acetic acid) 412.6
ΔH = 768.0 - 714.5 = 53.5 kJ/mol